Isomers (computed, isolated molecules, 298.15 K):

C11H11BrO2 (±1 kJ/mol):

isomer: relative enthalpy (kJ/mol)
- COC(=O)C/C=C/c1cccc(Br)c1: 0.0
- COC(=O)C/C=C\c1cccc(Br)c1: 7.1

C6H5F2NO (±1.9 kJ/mol):

- O=c1ccn(C(F)F)cc1: 0.0
- N#C/C=C/C(=O)CC(F)F: 53.2
- C#C[C@@H]1C(=O)N[C@@H]1C(F)F: 166.4
- C#C[C@@H]1NC(=O)[C@H]1C(F)F: 168.9
- C#C/C=N/C(=O)CC(F)F: 181.8
- C#CC[C@@](O)(C#N)C(F)F: 183.1

C6H5BrN2O (±1.9 kJ/mol):

- NC(=O)c1ccncc1Br: 0.0
- CC(=O)c1nccc(Br)n1: 58.0
- CC(=O)c1cnc(Br)cn1: 63.1

C11H9F3OS (±1.1 kJ/mol):

- FC(F)(F)O/C=C/C=C/C=C/c1cccs1: 0.0
- FC(F)(F)O/C=C/C=C\C=C\c1cccs1: 5.2
- FC(F)(F)O/C=C/C=C/C=C\c1cccs1: 12.1
- FC(F)(F)O/C=C/C=C\C=C/c1cccs1: 15.9

C15H20OS (±1.1 kJ/mol):

- CSc1cc(CCO)ccc1/C=C/C1CCC1: 0.0
- CSc1cc(CCO)ccc1/C=C\C1CCC1: 0.8

C9H16O (±0.8 kJ/mol):

- CC(C)[C@@H]1CCC=C[C@H]1O: 0.0
- CC(C)[C@@H]1CCC=C[C@@H]1O: 0.5

C12H20O2S (±3 kJ/mol):

- COC(=O)[C@@H]1CCCS[C@H]2CCCC[C@H]21: 0.0
- CC[C@@H]1CC[C@@H]2C[C@@H](C(=O)OC)SC[C@@H]12: 1.2
- C=C[C@@H]1CC[C@]2(S(C)(=O)=O)CCC[C@@H]2C1: 93.1
- C1C[C@@H]2CCSC[C@@H]2C[C@@H]2OCO[C@@H]2C1: 100.1
- C1C[C@@H]2CSCOC[C@H]2[C@@H](OC2CC2)C1: 204.2
- C=C[C@@H](C[C@H](C=C)S(C)(=O)=O)C1CCC1: 258.0

C7H12N2O (±0.8 kJ/mol):

- CN(C)[C@@H]1CO[C@@H](C#N)C1: 0.0
- CN(C)[C@@H]1CO[C@H](C#N)C1: 1.6